Computed electron affinities of radicals (gas phase, 298.15 K, ±0.4 kcal/mol)

radical      anion         electron affinity (kcal/mol)
NCC([O])CBr  NCC([O-])CBr  63.2